**Calculated binding of pairs of molecules (isolated molecules, best geometry found, against the relaxed molecules far apart, from a machine-learned potential, ±0.1 kcal/mol)**

pair: energy gained on contact (kcal/mol); closest contact
glyoxal (O=CC=O) with neopentane (CC(C)(C)C): 2.3; H···H 2.79 Å
C[C@@H](Cl)CN with dimethylamine (CNC): 5.1; H···N 2.16 Å
COC/C=N/N with toluene (Cc1ccccc1): 6.0; O···H 2.61 Å
N=CC[N+](=O)[O-] with dimethyl sulfide (CSC): 6.6; O···H 2.54 Å
formate (O=C[O-]) with neopentane (CC(C)(C)C): 8.9; O···H 2.31 Å
methylammonium (C[NH3+]) with nitromethane (C[N+](=O)[O-]): 21.7; H···O 1.79 Å